**Tautomeric equilibria, calculated (gas phase, 298.15 K, ±1.9 kJ/mol)**

{"tautomer_a": "C=CCOC(O)=C(N)SC", "tautomer_b": "C=CCOC(=O)C(N)SC", "delta_h_a_to_b_kj_per_mol": -95.3, "delta_g_a_to_b_kj_per_mol": -94.9, "b_at_equilibrium": ">99"}
{"tautomer_a": "C=CCOC(O)C(=N)SC", "tautomer_b": "C=CCOC(=O)C(N)SC", "delta_h_a_to_b_kj_per_mol": -72.0, "delta_g_a_to_b_kj_per_mol": -72.9, "b_at_equilibrium": ">99"}
{"tautomer_a": "CSc1cccc(=N)[nH]1", "tautomer_b": "CSc1cccc(N)n1", "delta_h_a_to_b_kj_per_mol": -71.2, "delta_g_a_to_b_kj_per_mol": -70.1, "b_at_equilibrium": ">99"}